# Calculated reaction enthalpies from bond strengths (gas phase, 298.15 K, bond dissociation enthalpies in kcal/mol, from a machine-learned potential, ±0.5 kcal/mol)

[N-]=[N+]=NC(=O)c1ccccn1 + C -> CC(=O)N=[N+]=[N-] + c1ccncc1: ΔH 3.6 kcal/mol
  broken: C-C in [N-]=[N+]=NC(=O)c1ccccn1 97.0, C-H in C 104.7
  formed: C-C in CC(=O)N=[N+]=[N-] 90.8, C-H in c1ccncc1 107.3